# Geometry, calculated (isolated molecules, Å, at the energy minimum)

42
C17H22N2S
H -1.042 0.692 5.584
H 1.024 1.226 3.392
H 1.715 -0.475 -1.928
H -1.926 1.774 2.933
H 2.464 1.256 1.339
C -0.169 -0.346 2.610
C 0.292 -0.756 -0.448
C -0.068 -0.523 -2.870
C 0.119 1.142 2.775
C -1.692 -0.798 -5.211
H 0.785 -2.127 1.817
H -3.233 -1.294 -3.830
C -1.073 1.618 3.597
H -0.507 1.756 0.818
C -1.357 0.447 4.571
C 1.347 -0.421 0.602
H -2.422 0.229 4.616
H -2.310 -0.902 -6.090
H -1.057 -0.437 1.971
C 0.393 1.804 1.438
H 2.289 -0.864 0.257
H -0.887 2.560 4.113
N 2.009 0.227 -5.836
H 1.866 -0.992 2.614
H 0.080 -1.833 -0.425
C -2.196 -1.012 -3.945
H 0.631 2.862 1.562
C -1.406 -0.887 -2.789
S 0.619 -0.095 -6.688
C 0.469 -0.298 -4.164
H -1.130 -1.691 4.054
H -1.857 -1.081 -1.828
H 1.739 1.532 -0.236
C 1.789 0.089 -4.553
C -0.340 -0.442 -5.300
H 0.347 -0.919 4.613
H -0.643 -0.242 -0.223
C -0.560 -0.764 4.024
C 0.997 -1.063 1.953
C 1.560 1.093 0.746
N 0.732 -0.331 -1.761
H 2.611 0.283 -3.875
SMILES: c1cc(NC[C@H]2CC[C@H]3CCC[C@@H]3C2)c2cnsc2c1

42
C17H22N2S
C -3.413 -2.516 -1.513
C -4.248 -1.401 -1.368
S -3.481 -3.801 -2.657
H 2.453 2.832 -2.737
H 0.361 1.288 -1.373
C 0.839 1.187 2.101
H -0.436 0.516 0.527
C -3.943 -0.527 -0.345
H 1.589 0.768 2.782
H -2.659 0.004 1.288
H 3.454 1.559 1.081
H -1.105 -0.595 2.658
N -2.154 -4.605 -2.062
H 1.811 3.116 1.942
C 1.995 2.682 -1.761
C -1.657 -3.955 -1.042
H 0.687 2.753 0.647
H 4.028 2.620 -0.995
C 1.427 1.252 -1.602
H 2.165 -0.985 0.991
H -0.792 -4.378 -0.548
C 2.619 1.821 0.425
H -4.561 0.347 -0.194
H 1.200 3.421 -1.671
C 1.459 2.316 1.287
H 1.531 0.660 -2.510
C 2.208 0.620 -0.437
C 0.322 0.082 1.186
H 3.123 0.184 -0.847
C -2.847 -0.723 0.512
C -0.344 -1.023 2.002
C 1.460 -0.467 0.330
N -0.952 -2.084 1.219
C -2.015 -1.828 0.374
H -5.089 -1.232 -2.023
C -2.318 -2.743 -0.666
H 3.051 3.868 -0.231
H -0.295 -2.753 0.857
H 0.025 1.569 2.722
C 3.027 2.852 -0.627
H 0.397 -1.491 2.653
H 1.079 -1.211 -0.375
SMILES: c1cc(NC[C@H]2CC[C@@H]3CCC[C@@H]3C2)c2cnsc2c1

21
C6H10O4S
H 0.473 -0.198 4.434
C -1.048 1.100 -1.812
H -1.005 1.904 -1.080
C 1.236 2.247 -2.736
C 0.378 -0.820 2.679
H 1.785 2.626 -3.593
O 1.092 0.055 2.262
H 1.041 -1.523 0.141
H -0.356 -2.525 -0.215
C -0.225 -1.920 1.850
H -1.284 -1.985 2.093
S -0.325 1.596 -3.358
H 1.057 3.061 -2.037
H -2.088 0.838 -1.996
O -1.690 0.050 0.506
C -0.011 -1.672 0.371
O 0.043 -0.932 3.977
O -0.343 -0.042 -1.292
H 1.814 1.461 -2.257
H 0.236 -2.858 2.159
C -0.780 -0.463 -0.095
SMILES: CSCOC(=O)CCC(=O)O

19
C6H11FO
H 2.323 -0.296 -0.118
C 1.240 0.005 -1.995
H 0.129 -1.601 -1.013
H 2.228 1.429 -0.526
H -0.246 1.345 -0.298
O -2.120 0.950 1.511
H -3.068 0.817 1.577
H -1.955 -0.980 0.836
H 1.873 -0.682 -2.551
H 0.993 0.855 -2.629
C 0.252 0.390 -0.126
C -0.025 -0.093 1.281
C -1.495 -0.282 1.539
H 0.470 -1.051 1.450
F -1.669 -0.853 2.794
C -0.024 -0.563 -1.313
C 1.718 0.472 -0.603
H -0.975 -0.478 -1.836
H 0.352 0.616 2.020
SMILES: O[C@H](F)CC1CCC1

26
C13H11NO
H -0.766 0.901 1.698
H -0.686 -1.197 2.286
H 2.760 2.474 -1.383
C 0.182 2.592 0.814
C 1.993 2.124 -0.708
H -2.700 -1.905 1.138
O 2.257 -2.760 -0.338
H -1.833 -0.854 -2.139
H -2.039 -0.544 0.240
C 1.175 3.047 -0.051
C -1.795 -1.922 -1.968
C 0.820 0.295 0.372
H 2.449 0.069 -1.026
C 0.629 -1.139 0.604
C 1.355 4.452 -0.267
C -1.866 -1.587 0.508
H -0.391 -2.757 1.561
C -1.818 -2.420 -0.733
H -0.451 3.304 1.324
C 1.813 0.770 -0.500
H -1.774 -3.496 -0.594
C 0.007 1.231 1.021
N 1.501 5.588 -0.443
C -0.573 -1.707 1.328
C 1.496 -1.997 0.093
H -1.744 -2.564 -2.836
SMILES: C=CCCC(=C=O)c1ccc(C#N)cc1

26
C10H13NO2
C 2.084 1.753 1.129
H -2.638 0.208 0.563
H 2.874 2.311 1.605
H 1.441 3.321 -0.179
C 0.031 0.219 -0.070
H -2.000 -2.516 -0.696
N 2.675 -0.164 2.544
C -0.812 -0.654 -2.247
C 1.839 0.443 1.497
H -2.422 1.144 -0.918
C -1.085 -0.573 -0.741
H 0.142 -1.144 -2.442
C -2.422 0.136 -0.503
O 2.448 -1.325 2.852
H -0.336 2.000 -1.219
H -3.228 -0.423 -0.980
H -1.599 -1.228 -2.737
C 0.273 1.545 -0.449
H 0.715 -1.342 1.266
C 0.838 -0.329 0.923
H -0.271 -2.559 -0.361
O 3.548 0.530 3.045
H -0.784 0.335 -2.703
C 1.280 2.300 0.136
H -1.402 -1.996 0.877
C -1.187 -1.993 -0.191
SMILES: CC(C)(C)c1cccc([N+](=O)[O-])c1